Proton affinities, computed (gas phase, 298.15 K, from a machine-learned potential, ±0.03 eV)

CC(=O)Nc1ncc(Cl)cn1

| ion formed | atom | proton affinity (eV) |
| --- | --- | --- |
| CC(=O)Nc1ncc(Cl)c[nH+]1 | N | 9.631 |
| CC(=[OH+])Nc1ncc(Cl)cn1 | O | 9.507 |

CCOc1ccccc1Sc1cc(C=NO)nnn1

| ion formed | atom | proton affinity (eV) |
| --- | --- | --- |
| CCOc1ccccc1Sc1cc(C=NO)[nH+]nn1 | N | 9.714 |
| CCOc1ccccc1Sc1cc(C=NO)n[nH+]n1 | N | 9.706 |
| CCOc1ccccc1Sc1cc(C=NO)nn[nH+]1 | N | 9.682 |
| CCOc1ccccc1Sc1cc(C=[NH+]O)nnn1 | N | 9.192 |
| CCOc1ccccc1[SH+]c1cc(C=NO)nnn1 | S | 8.475 |